Calculated positions (pm) and forces (nN, ±0.014), distorted molecules. Atoms in the order of the SMILES, hydrogens last

CS(=O)(=O)C/C=C\CP(=O)(O)O:

Energy above the relaxed shape: 1393 zJ

{"atoms": ["C", "S", "O", "O", "C", "C", "C", "C", "P", "O", "O", "O", "H", "H", "H", "H", "H", "H", "H", "H", "H", "H", "H"],
 "positions": [[-221.4, -164.4, 98.3], [-155.9, -132.7, -59.6], [-181.7, 3.7, -85.0], [-208.9, -247.8, -143.8], [29.0, -126.5, -39.7], [115.0, -75.0, -150.1], [177.1, 31.8, -138.9], [199.2, 125.8, -9.9], [29.7, 193.2, 84.6], [-18.7, 76.3, 173.0], [116.1, 333.5, 149.4], [-51.8, 221.8, -30.6], [-318.7, -138.1, 86.7], [-201.2, -82.9, 181.9], [-205.7, -260.1, 148.1], [33.7, -104.9, 53.8], [31.6, -257.2, -14.6], [89.1, -119.8, -243.3], [231.7, 70.3, -206.0], [270.7, 197.1, -38.7], [252.2, 40.3, 76.5], [43.2, 331.8, 208.6], [-91.4, 166.5, -64.0]],
 "forces": [[3.862, 2.277, 6.011], [1.747, -6.484, -2.287], [-2.572, 3.359, -2.02], [2.704, 5.754, 3.059], [-3.229, -12.503, -6.561], [-8.38, -8.003, 0.882], [0.763, 7.657, 11.401], [-2.784, -8.196, 4.264], [15.298, -9.142, 5.803], [1.016, 6.656, -1.918], [-4.332, -5.35, -3.708], [12.798, 30.732, 9.37], [-5.266, -0.204, -1.302], [1.182, -2.127, -3.208], [-0.094, -0.17, -1.267], [1.51, 4.428, 9.011], [1.152, 5.058, -2.132], [1.032, -0.733, -1.09], [5.78, 3.956, -9.023], [1.182, 1.931, 0.168], [-2.239, 4.687, -3.683], [-1.304, 3.034, 4.479], [-19.828, -26.614, -16.248]]}

CN(C)/C=C(\B(O)O)C1CC1:

Energy above the relaxed shape: 43 zJ

{"atoms": ["C", "N", "C", "C", "C", "B", "O", "O", "C", "C", "C", "H", "H", "H", "H", "H", "H", "H", "H", "H", "H", "H", "H", "H", "H"],
 "positions": [[221.2, -52.7, 183.8], [146.0, 49.1, 110.7], [233.9, 160.0, 74.0], [88.2, -8.7, -7.5], [-43.7, -14.2, -32.8], [-146.5, 46.2, 71.2], [-105.3, 103.7, 186.5], [-280.5, 40.3, 44.1], [-84.6, -78.4, -160.2], [-207.1, -23.4, -238.0], [-209.6, -162.3, -172.0], [264.1, -8.5, 273.5], [154.2, -133.4, 212.6], [302.5, -94.4, 122.9], [315.0, 127.0, 7.8], [176.0, 236.5, 22.9], [277.6, 202.6, 164.0], [160.8, -49.7, -78.4], [-7.1, 98.5, 188.2], [-330.4, 80.6, 115.5], [-1.1, -113.9, -219.5], [-261.5, 50.2, -199.9], [-190.4, -28.6, -348.7], [-273.5, -168.4, -85.4], [-202.7, -251.9, -231.7]],
 "forces": [[-0.022, 0.0, 0.011], [0.01, -0.005, 0.023], [-0.031, 0.028, -0.002], [-0.037, 0.001, 0.004], [0.138, -0.192, 0.085], [0.043, -0.023, 0.006], [0.003, 0.009, 0.018], [-0.022, 0.006, -0.017], [-1.356, 0.693, 0.05], [5.628, -7.593, -4.401], [-0.187, 1.605, 0.148], [0.0, 0.008, -0.004], [0.006, 0.015, -0.001], [0.015, -0.011, -0.009], [0.03, -0.01, -0.022], [0.013, -0.006, 0.01], [-0.001, 0.007, 0.011], [0.0, 0.001, -0.001], [-0.006, 0.0, -0.009], [-0.009, 0.004, 0.011], [-0.149, 0.245, -0.215], [-3.392, 4.548, 2.506], [-0.653, 0.646, 1.906], [0.115, -0.183, 0.131], [-0.137, 0.207, -0.242]]}

CN(C)[C@@H]1CC[C@@H]1C(F)F:

Energy above the relaxed shape: 528 zJ

{"atoms": ["C", "N", "C", "C", "C", "C", "C", "C", "F", "F", "H", "H", "H", "H", "H", "H", "H", "H", "H", "H", "H", "H", "H"],
 "positions": [[5.3, 206.6, -83.6], [-24.8, 58.5, -96.0], [9.8, 35.4, -232.9], [59.6, -23.4, 3.2], [29.9, -160.1, -9.6], [41.2, -174.5, 146.6], [3.0, -28.2, 139.0], [-132.5, 6.7, 157.3], [-169.8, -53.1, 274.6], [-174.4, 138.1, 154.5], [-53.9, 275.4, -145.8], [-6.9, 244.8, 30.8], [119.8, 238.5, -102.7], [-41.7, 97.7, -295.2], [-15.7, -71.6, -248.0], [121.4, 45.6, -262.5], [165.4, 20.0, -9.3], [115.6, -230.5, -64.0], [-65.0, -201.7, -38.5], [-21.2, -231.2, 196.8], [148.8, -184.8, 177.7], [73.7, 40.9, 224.1], [-196.1, -42.8, 82.2]],
 "forces": [[3.061, 2.019, 5.858], [2.093, 5.067, 1.362], [4.166, -6.304, 1.086], [-0.919, 9.713, -6.131], [6.448, -12.849, -1.371], [5.264, 4.145, -4.21], [9.688, 6.868, 7.56], [-6.924, -1.67, -1.145], [-0.685, 1.264, 1.18], [1.781, -1.457, 1.06], [-0.181, -1.346, 0.129], [-0.053, -1.666, -4.297], [-3.342, -1.854, 0.023], [-2.574, 2.29, -2.507], [0.174, 0.929, -1.141], [-2.023, 0.038, 1.26], [-1.827, -2.174, 0.843], [-3.606, 2.736, 1.477], [-0.788, 1.301, -0.922], [-4.474, -4.954, 3.69], [-2.015, 0.023, -0.289], [-3.538, -2.593, -3.513], [0.271, 0.474, -0.004]]}

CS[C@H]1C=C[C@H](C(=O)O)C=C1:

Energy above the relaxed shape: 211 zJ

{"atoms": ["C", "S", "C", "C", "C", "C", "C", "O", "O", "C", "C", "H", "H", "H", "H", "H", "H", "H", "H", "H", "H"],
 "positions": [[210.1, 46.7, 179.2], [122.3, 203.7, 185.2], [-16.0, 167.0, 70.4], [36.2, 140.5, -66.8], [27.2, 21.8, -126.9], [-41.3, -96.5, -64.0], [-137.9, -160.0, -162.3], [-256.1, -173.9, -146.0], [-74.0, -202.0, -273.5], [-98.5, -47.4, 55.5], [-100.3, 56.0, 123.6], [146.7, -34.4, 214.5], [245.2, 25.7, 78.4], [295.7, 57.0, 245.5], [-72.0, 260.8, 71.9], [87.6, 222.0, -115.7], [69.7, 7.2, -225.3], [34.6, -173.8, -45.7], [-141.7, -240.2, -330.8], [-173.4, -139.7, 107.5], [-151.8, 74.7, 216.9]],
 "forces": [[-0.011, 0.0, 0.031], [0.042, 0.085, -0.032], [0.203, 1.375, 0.57], [-0.052, -0.098, 0.081], [0.76, -0.074, -1.377], [2.885, 1.19, -3.467], [-0.665, 0.039, 0.377], [0.159, 0.049, -0.04], [0.16, 0.072, 0.129], [-8.744, -16.001, 2.92], [1.995, 9.703, 3.195], [0.037, -0.005, 0.001], [0.0, -0.006, -0.005], [-0.029, -0.011, -0.014], [0.071, 0.126, -0.062], [0.006, -0.001, -0.021], [0.092, 0.152, -0.062], [-0.098, 0.047, 0.23], [0.003, 0.007, 0.054], [3.267, 3.887, -2.301], [-0.081, -0.533, -0.206]]}

C=CCOC(=O)COC(F)(F)F:

Energy above the relaxed shape: 191 zJ

{"atoms": ["C", "C", "C", "O", "C", "O", "C", "O", "C", "F", "F", "F", "H", "H", "H", "H", "H", "H", "H"],
 "positions": [[-21.4, -360.5, -3.8], [-61.5, -239.9, -0.5], [-67.2, -159.4, 130.5], [23.2, -48.4, 114.0], [-30.7, 61.1, 47.4], [-139.3, 67.4, 0.6], [68.2, 169.1, 54.1], [23.2, 289.9, -18.0], [51.1, 297.4, -137.6], [191.5, 325.0, -160.9], [-6.5, 401.5, -194.6], [30.9, 191.2, -220.4], [21.9, -406.3, 85.7], [-25.6, -420.3, -89.9], [-99.9, -190.5, -96.4], [-31.4, -212.1, 208.2], [-159.4, -122.6, 152.5], [162.8, 146.9, 6.7], [91.4, 206.3, 154.4]],
 "forces": [[2.593, -5.262, 2.091], [-3.86, 7.167, -0.598], [2.697, 0.86, -7.553], [-0.604, 2.757, -0.697], [0.608, -3.205, 2.306], [-1.01, -0.066, -0.527], [2.163, 4.128, -1.19], [-2.488, -2.626, 7.956], [5.724, 2.098, -10.559], [-2.252, -1.11, 1.257], [-1.075, 0.197, 0.31], [-0.399, 0.292, 1.995], [-0.499, -0.04, -0.422], [0.204, -0.949, -1.667], [0.73, -0.871, 2.691], [2.169, -3.101, 4.128], [-4.396, 1.488, 0.604], [0.341, -1.103, 0.161], [-0.649, -0.657, -0.284]]}

COCO[P@@](=O)(O)OC:

Energy above the relaxed shape: 411 zJ

{"atoms": ["C", "O", "C", "O", "P", "O", "O", "O", "C", "H", "H", "H", "H", "H", "H", "H", "H", "H"],
 "positions": [[40.8, 95.3, -270.1], [-2.5, 169.5, -156.9], [87.2, 164.8, -52.1], [96.4, 33.5, 4.6], [-27.6, -18.1, 87.1], [-96.3, 82.2, 167.5], [-123.8, -91.1, -16.4], [64.9, -115.5, 132.3], [-38.7, -214.6, 251.6], [140.1, 128.3, -301.7], [43.4, -11.5, -248.3], [-30.6, 114.7, -349.3], [188.7, 187.5, -84.5], [51.8, 234.2, 23.5], [-198.7, -34.5, -37.1], [27.1, -289.2, 294.2], [-77.9, -149.8, 329.6], [-120.5, -263.0, 198.5]],
 "forces": [[-0.032, 0.049, 0.125], [-0.19, 0.081, -0.371], [0.439, -0.566, 0.17], [0.236, 4.981, -3.594], [-5.869, 9.356, -5.602], [-0.325, -0.437, 0.383], [-0.415, -0.082, 0.157], [2.531, -16.472, 12.588], [1.592, 0.85, -1.415], [0.002, -0.004, 0.005], [0.018, -0.006, 0.018], [-0.024, 0.005, -0.037], [0.036, 0.155, -0.073], [-0.024, 0.086, -0.008], [-0.052, -0.043, 0.037], [0.854, 0.525, -0.726], [0.65, 0.884, -0.727], [0.575, 0.64, -0.93]]}